Isomers (computed, gas phase, 298.15 K)

**C6H11NO (±0.008 eV)**

isomer: relative enthalpy (eV)
C=CCN/C=C\OC: 0.000
C=CCN/C=C/OC: 0.109

**C8H11N3O4 (±0.03 eV)**

COC(=O)n1nnc(C(C)C)c1C(=O)O: 0.000
COC(=O)CN(C)c1nocc1C(N)=O: 0.668
O=[N+]([O-])C1(OCc2ncno2)CCCC1: 3.717

**C7H12O2S (±0.009 eV)**

C#CCC[C@H](O)[C@@H](O)SC: 0.006
C#CCC[C@H](O)[C@H](O)SC: 0.000